Calculated tautomers (gas phase, 298.15 K, ±2 kJ/mol)

tautomer A: tautomer B; ΔH (A to B) (kJ/mol); ΔG (A to B) (kJ/mol); B at equilibrium (%)
CN(CBr)C(=O)Cc1ccccc1: CN(CBr)C(O)=Cc1ccccc1; 76; 79; <1
NCc1c[nH]c(Cc2ccccc2)n1: NCC1=CNC(=Cc2ccccc2)N1; 88; 89; <1
NCc1c[nH]c(Cc2ccccc2)n1: NCc1cnc(Cc2ccccc2)[nH]1; 0; 0; 47
NC(=O)Cc1ccc([N+](=O)[O-])cc1: NC(O)=Cc1ccc([N+](=O)[O-])cc1; 75; 78; <1
NC(=O)Cc1ccc([N+](=O)[O-])cc1: N=C(O)Cc1ccc([N+](=O)[O-])cc1; 46; 48; <1
CCC1CC(OC)OC1=O: CCC1=C(O)OC(OC)C1; 104; 100; <1
CSCN(C)C(=O)CCO: CSCN(C)C(O)=CCO; 95; 98; <1
CS(=O)(=O)CC#CCC(=O)O: CS(=O)(=O)CC#CC=C(O)O; 59; 62; <1